# Electron affinities of radicals (computed, isolated molecules, 298.15 K, machine-learned potential, ±2 kJ/mol)

radical: anion | electron affinity (kJ/mol)
N#Cc1ccc(-c2cc(C[NH])on2)cc1: N#Cc1ccc(-c2cc(C[NH-])on2)cc1 | 154
CN(C)c1ccc2c(c1)[N]C(Cl)=N2: CN(C)c1ccc2nc(Cl)[n-]c2c1 | 279